# Tautomeric equilibria, calculated (isolated molecules, 298.15 K, from a machine-learned potential, ±0.02 eV)

| tautomer A | tautomer B | ΔH (A to B) (eV) | ΔG (A to B) (eV) |
| --- | --- | --- | --- |
| NS(=O)(=O)c1n[nH]cc1OCCBr | NS(=O)(=O)c1[nH]ncc1OCCBr | -0.092 | -0.078 |
| C[Si](C)(C)C1C=CCCC1=[N+]([O-])O | C[Si](C)(C)C1C=CCCC1[N+](=O)[O-] | -0.388 | -0.391 |
| C=C(O)c1nc(Cc2ccccc2)cs1 | CC(=O)c1nc(Cc2ccccc2)cs1 | -0.451 | -0.493 |
| NC(CO)=C(O)NCCO | NC(CO)C(=O)NCCO | -1.078 | -1.075 |
| NC(C=O)C(O)NCCO | NC(CO)C(=O)NCCO | -0.833 | -0.814 |
| N=C(CO)C(O)NCCO | NC(CO)C(=O)NCCO | -0.954 | -0.997 |
| NC(CO)C(O)=NCCO | NC(CO)C(=O)NCCO | -0.471 | -0.483 |
| NS(=O)(=O)c1ccncc1NC(O)CN=O | NS(=O)(=O)c1ccncc1NC(O)C=NO | -0.678 | -0.612 |
| COC1CC(C(C)C)=C(O)O1 | COC1CC(C(C)C)C(=O)O1 | -1.070 | -1.035 |
| C=CC(OC(=O)Cc1ccc(Cl)cc1)=C(N)O | C=CC(OC(=O)Cc1ccc(Cl)cc1)C(N)=O | -0.871 | -0.886 |
| C=CC(OC(O)=Cc1ccc(Cl)cc1)=C(N)O | C=CC(OC(=O)Cc1ccc(Cl)cc1)C(N)=O | -1.725 | -1.708 |
| C=CC(OC(O)=Cc1ccc(Cl)cc1)C(N)=O | C=CC(OC(=O)Cc1ccc(Cl)cc1)C(N)=O | -0.901 | -0.919 |
| C=CC(OC(O)=Cc1ccc(Cl)cc1)C(=N)O | C=CC(OC(=O)Cc1ccc(Cl)cc1)C(N)=O | -1.569 | -1.598 |
| N#CC1=CC=CCC1=S | N#Cc1ccccc1S | -1.219 | -1.203 |
| O=CN1CC(Cl)C=C1O | O=CN1CC(Cl)CC1=O | -0.743 | -0.756 |
| CCC1CCC1=CO | CCC1CCC1C=O | -0.438 | -0.434 |
| NC1=NCC(=S)C=N1 | Nc1ncc(S)cn1 | -1.188 | -1.195 |
| N=C1N=CC(=S)CN1 | Nc1ncc(S)cn1 | -1.381 | -1.395 |
| N=c1ncc(S)c[nH]1 | Nc1ncc(S)cn1 | -0.748 | -0.754 |
| OC1=C(Cc2ccccc2)CC(F)CC1 | O=C1CCC(F)CC1Cc1ccccc1 | -0.398 | -0.401 |
| OC1=CCC(F)CC1Cc1ccccc1 | O=C1CCC(F)CC1Cc1ccccc1 | -0.454 | -0.473 |